## Conformers, calculated (isolated molecules, atoms numbered as in the SMILES, hydrogens last, ±0.4 kJ/mol)

### C#C[C@@](c1ccno1)([C@@H](F)C#N)[C@@H](OC)N(C)COCCl

| conformer | shape | ΔE (kJ/mol) |
| --- | --- | --- |
| 1 | C2-C3-C4-C5 8°; C2-C3-C9-F10 175°; C2-C3-C13-O14 -57°; C3-C13-O14-C15 -166°; C3-C13-N16-C17 -79° | 0.00 |
| 2 | C2-C3-C4-C5 166°; C2-C3-C9-F10 174°; C2-C3-C13-O14 -61°; C3-C13-O14-C15 -158°; C3-C13-N16-C17 -94° | 3.00 |
| 3 | C2-C3-C4-C5 17°; C2-C3-C9-F10 176°; C2-C3-C13-O14 -61°; C3-C13-O14-C15 -156°; C3-C13-N16-C17 -95° | 12.92 |
| 4 | C2-C3-C4-C5 121°; C2-C3-C9-F10 177°; C2-C3-C13-O14 168°; C3-C13-O14-C15 -157°; C3-C13-N16-C17 85° | 17.13 |
| 5 | C2-C3-C4-C5 132°; C2-C3-C9-F10 -64°; C2-C3-C13-O14 54°; C3-C13-O14-C15 -110°; C3-C13-N16-C17 -96° | 23.52 |

### C#C[C@](c1ccno1)([C@H](F)C#N)[C@@H](OC)N(C)COCCl

| conformer | shape | ΔE (kJ/mol) |
| --- | --- | --- |
| 1 | C2-C3-C4-C5 14°; C2-C3-C9-F10 54°; C2-C3-C13-O14 164°; C3-C13-O14-C15 -155°; C3-C13-N16-C17 126° | 0.00 |
| 2 | C2-C3-C4-C5 -178°; C2-C3-C9-F10 54°; C2-C3-C13-O14 167°; C3-C13-O14-C15 -161°; C3-C13-N16-C17 80° | 6.74 |
| 3 | C2-C3-C4-C5 -118°; C2-C3-C9-F10 176°; C2-C3-C13-O14 70°; C3-C13-O14-C15 -150°; C3-C13-N16-C17 -101° | 11.18 |
| 4 | C2-C3-C4-C5 -123°; C2-C3-C9-F10 177°; C2-C3-C13-O14 67°; C3-C13-O14-C15 -147°; C3-C13-N16-C17 114° | 14.65 |
| 5 | C2-C3-C4-C5 4°; C2-C3-C9-F10 56°; C2-C3-C13-O14 151°; C3-C13-O14-C15 -137°; C3-C13-N16-C17 -160° | 19.33 |

### COc1cc(C(C)=O)cc(C(F)(F)F)c1

| conformer | shape | ΔE (kJ/mol) |
| --- | --- | --- |
| 1 | C1-O2-C3-C4 -1°; C4-C5-C6-C7 -179°; C9-C10-C11-F12 169° | 0.00 |
| 2 | C1-O2-C3-C4 180°; C4-C5-C6-C7 -1°; C9-C10-C11-F12 -118° | 3.09 |
| 3 | C1-O2-C3-C4 -180°; C4-C5-C6-C7 -180°; C9-C10-C11-F12 88° | 3.32 |
| 4 | C1-O2-C3-C4 1°; C4-C5-C6-C7 -1°; C9-C10-C11-F12 84° | 5.90 |

### OCCC1=C[C@@H](CCO)C1

| conformer | shape | ΔE (kJ/mol) |
| --- | --- | --- |
| 1 | H11-O1-C2-C3 180°; O1-C2-C3-C4 58°; C2-C3-C4-C5 -123°; C5-C6-C7-C8 33°; C6-C7-C8-O9 66°; hydrogen bond O9-H···O1 1.99 Å | 0.00 |
| 2 | H11-O1-C2-C3 47°; O1-C2-C3-C4 -62°; C2-C3-C4-C5 103°; C5-C6-C7-C8 178°; C6-C7-C8-O9 -64° | 8.18 |
| 3 | H11-O1-C2-C3 -48°; O1-C2-C3-C4 63°; C2-C3-C4-C5 -104°; C5-C6-C7-C8 -71°; C6-C7-C8-O9 178° | 9.20 |
| 4 | H11-O1-C2-C3 49°; O1-C2-C3-C4 -63°; C2-C3-C4-C5 102°; C5-C6-C7-C8 -69°; C6-C7-C8-O9 -65° | 9.20 |
| 5 | H11-O1-C2-C3 47°; O1-C2-C3-C4 -63°; C2-C3-C4-C5 101°; C5-C6-C7-C8 174°; C6-C7-C8-O9 179° | 9.33 |

### N#CCCSC(=O)CC1CC1

| conformer | shape | ΔE (kJ/mol) |
| --- | --- | --- |
| 1 | C2-C3-C4-S5 -63°; C3-C4-S5-C6 -78°; C4-S5-C6-O7 1°; S5-C6-C8-C9 110°; C6-C8-C9-C10 -84° | 0.00 |
| 2 | C2-C3-C4-S5 62°; C3-C4-S5-C6 75°; C4-S5-C6-O7 3°; S5-C6-C8-C9 87°; C6-C8-C9-C10 146° | 0.02 |
| 3 | C2-C3-C4-S5 -177°; C3-C4-S5-C6 -76°; C4-S5-C6-O7 -2°; S5-C6-C8-C9 -87°; C6-C8-C9-C10 -77° | 0.90 |
| 4 | C2-C3-C4-S5 -62°; C3-C4-S5-C6 -75°; C4-S5-C6-O7 -2°; S5-C6-C8-C9 154°; C6-C8-C9-C10 -155° | 1.15 |
| 5 | C2-C3-C4-S5 -177°; C3-C4-S5-C6 -79°; C4-S5-C6-O7 3°; S5-C6-C8-C9 90°; C6-C8-C9-C10 148° | 1.32 |

### CC(=O)COCC(=O)O

| conformer | shape | ΔE (kJ/mol) |
| --- | --- | --- |
| 1 | C1-C2-C4-O5 -21°; C2-C4-O5-C6 168°; C4-O5-C6-C7 -75°; O5-C6-C7-O8 1°; C6-C7-O9-H17 180° | 0.00 |
| 2 | C1-C2-C4-O5 -179°; C2-C4-O5-C6 -83°; C4-O5-C6-C7 134°; O5-C6-C7-O8 144°; C6-C7-O9-H17 -4°; hydrogen bond O9-H···O3 1.88 Å | 0.43 |
| 3 | C1-C2-C4-O5 162°; C2-C4-O5-C6 124°; C4-O5-C6-C7 -84°; O5-C6-C7-O8 173°; C6-C7-O9-H17 4°; hydrogen bond O9-H···O3 1.90 Å; hydrogen bond O9-H···O5 2.17 Å | 1.25 |
| 4 | C1-C2-C4-O5 -175°; C2-C4-O5-C6 -73°; C4-O5-C6-C7 -74°; O5-C6-C7-O8 9°; C6-C7-O9-H17 -179° | 1.39 |
| 5 | C1-C2-C4-O5 19°; C2-C4-O5-C6 -170°; C4-O5-C6-C7 77°; O5-C6-C7-O8 -173°; C6-C7-O9-H17 178° | 5.07 |